## Reaction enthalpies from bond strengths (computed, isolated molecules, 298.15 K, bond dissociation enthalpies in kcal/mol, ±0.5 kcal/mol)

CCc1ccc(C2CC2)cn1 + water, O -> hydroxycyclopropane, OC1CC1 + 2-ethylpyridine, CCc1ccccn1: ΔH 15.4 kcal/mol
  broken: C-C in CCc1ccc(C2CC2)cn1 113.0, O-H in water, O 118.6
  formed: C-O in hydroxycyclopropane, OC1CC1 102.7, C-H in 2-ethylpyridine, CCc1ccccn1 113.5